Enthalpies of isomers (computed, isolated molecules, 298.15 K)

**C12H20O2 (±1 kJ/mol)**

{"isomer": "C1C[C@@H]2CCO[C@H]3CCOCC[C@]23C1", "delta_h_relative_to_the_lowest_isomer_listed_kj_per_mol": 43.9}
{"isomer": "C1C[C@@H]2CCO[C@@H]3CCOCC[C@]23C1", "delta_h_relative_to_the_lowest_isomer_listed_kj_per_mol": 13.9}
{"isomer": "C1C[C@@H]2CCO[C@H]3CCOCC[C@@]23C1", "delta_h_relative_to_the_lowest_isomer_listed_kj_per_mol": 10.0}
{"isomer": "C1C[C@@H]2CCO[C@@H]3CCOCC[C@@]23C1", "delta_h_relative_to_the_lowest_isomer_listed_kj_per_mol": 0.0}

**C7H7N3S2 (±2 kJ/mol)**

{"isomer": "c1c[nH]c(SCc2nncs2)c1", "delta_h_relative_to_the_lowest_isomer_listed_kj_per_mol": 63.4}
{"isomer": "N#CCNC(=S)Nc1cccs1", "delta_h_relative_to_the_lowest_isomer_listed_kj_per_mol": 23.2}
{"isomer": "NCSc1cnc2cnsc2c1", "delta_h_relative_to_the_lowest_isomer_listed_kj_per_mol": 0.0}

**C17H15ClO (±1.2 kJ/mol)**

{"isomer": "C=Cc1cccc(/C=C\\c2cccc(Cl)c2)c1CO", "delta_h_relative_to_the_lowest_isomer_listed_kj_per_mol": 1.9}
{"isomer": "C=Cc1cccc(/C=C/c2cccc(Cl)c2)c1CO", "delta_h_relative_to_the_lowest_isomer_listed_kj_per_mol": 0.0}

**C7H10N2OS (±0.9 kJ/mol)**

{"isomer": "CC(=O)N[C@@H]1CS[C@@H](C#N)C1", "delta_h_relative_to_the_lowest_isomer_listed_kj_per_mol": 6.5}
{"isomer": "CC(=O)N[C@@H]1CS[C@H](C#N)C1", "delta_h_relative_to_the_lowest_isomer_listed_kj_per_mol": 0.0}

**C9H14O3 (±0.9 kJ/mol)**

{"isomer": "O=C(O)[C@@H]1CCC[C@@H](C2CC2)O1", "delta_h_relative_to_the_lowest_isomer_listed_kj_per_mol": 19.9}
{"isomer": "O=C(O)[C@@H]1CCC[C@H](C2CC2)O1", "delta_h_relative_to_the_lowest_isomer_listed_kj_per_mol": 0.0}

**C11H13F3O2 (±3 kJ/mol)**

{"isomer": "COC(Cc1ccc(F)cc1)(OC)C(F)F", "delta_h_relative_to_the_lowest_isomer_listed_kj_per_mol": 69.2}
{"isomer": "COC(Cc1ccc(C(F)(F)F)cc1)OC", "delta_h_relative_to_the_lowest_isomer_listed_kj_per_mol": 12.6}
{"isomer": "COC(C)(OC)c1ccc(C(F)(F)F)cc1", "delta_h_relative_to_the_lowest_isomer_listed_kj_per_mol": 0.0}

**C18H34NOPS (±4 kJ/mol)**

{"isomer": "CS[C@@]1(/C=C/[C@@]2(C)CCC[C@H]([P@](C)CC(C)C)OCC2)CN1", "delta_h_relative_to_the_lowest_isomer_listed_kj_per_mol": 144.9}
{"isomer": "CO[C@@H]1CC[C@](C[C@H]2C[C@@H]3CCCCC[C@@H]3N2)(P(C)C)SC1", "delta_h_relative_to_the_lowest_isomer_listed_kj_per_mol": 0.0}

**C9H9ClN2O2 (±1 kJ/mol)**

{"isomer": "N/C=N/OC(=O)Cc1ccc(Cl)cc1", "delta_h_relative_to_the_lowest_isomer_listed_kj_per_mol": 15.5}
{"isomer": "N/C=N\\OC(=O)Cc1ccc(Cl)cc1", "delta_h_relative_to_the_lowest_isomer_listed_kj_per_mol": 0.0}